## Conformers (calculated, gas phase, atoms numbered as in the SMILES, hydrogens last, machine-learned potential, ±0.4 kJ/mol)

### OC[C@@H]1COOO1

conformer	shape	ΔE (kJ/mol)
1	H8-O1-C2-C3 54°; O1-C2-C3-C4 46°	0.00
2	H8-O1-C2-C3 53°; O1-C2-C3-C4 56°	3.26
3	H8-O1-C2-C3 -65°; O1-C2-C3-C4 176°	6.61
4	H8-O1-C2-C3 180°; O1-C2-C3-C4 -62°	6.90
5	H8-O1-C2-C3 -179°; O1-C2-C3-C4 -71°	8.56

### c1ccc(C[C@@H]2COOO2)cc1

conformer	shape	ΔE (kJ/mol)
1	C3-C4-C5-C6 102°; C4-C5-C6-C7 -70°	0.00
2	C3-C4-C5-C6 75°; C4-C5-C6-C7 47°	2.30
3	C3-C4-C5-C6 105°; C4-C5-C6-C7 -177°	3.14
4	C3-C4-C5-C6 74°; C4-C5-C6-C7 56°	4.42

### c1ccc(O[C@@H]2COOO2)cc1

conformer	shape	ΔE (kJ/mol)
1	C3-C4-O5-C6 164°; C4-O5-C6-C7 -172°	0.00
2	C3-C4-O5-C6 70°; C4-O5-C6-C7 55°	2.98
3	C3-C4-O5-C6 -170°; C4-O5-C6-C7 -86°	10.30
4	C3-C4-O5-C6 116°; C4-O5-C6-C7 -82°	15.67

### C=C(C)[C@@H]1CS1

conformer	shape	ΔE (kJ/mol)
1	C1-C2-C4-C5 -29°	0.00
2	C1-C2-C4-C5 86°	1.28

### CC(=O)C[C@@H]1CS1

conformer	shape	ΔE (kJ/mol)
1	C1-C2-C4-C5 -179°; C2-C4-C5-C6 -85°	0.00
2	C1-C2-C4-C5 -100°; C2-C4-C5-C6 156°	1.71
3	C1-C2-C4-C5 105°; C2-C4-C5-C6 40°	2.27
4	C1-C2-C4-C5 38°; C2-C4-C5-C6 148°	5.37

### CC(=O)O[C@@H]1CS1

conformer	shape	ΔE (kJ/mol)
1	C1-C2-O4-C5 -176°; C2-O4-C5-C6 165°	0.00
2	C1-C2-O4-C5 -179°; C2-O4-C5-C6 -87°	5.80
3	C1-C2-O4-C5 0°; C2-O4-C5-C6 159°	23.10
4	C1-C2-O4-C5 -3°; C2-O4-C5-C6 -86°	34.90